## Bond dissociation enthalpies, calculated (isolated molecules, 298.15 K, some bonds left out, ±0.6 kcal/mol)

### CC(=O)C=C(O)c1ccc(C#N)cc1

bond: radicals formed; bond dissociation enthalpy (kcal/mol)
- C-C: [CH3] + N#Cc1ccc(C(O)=C[C]=O)cc1; 89.8
- C-H: [CH2]C(=O)C=C(O)c1ccc(C#N)cc1 + [H]; 95.9
- O-H: CC(=O)C=C([O])c1ccc(C#N)cc1 + [H]; 96.1
- C-C: C[C]=O + [CH]=C(O)c1ccc(C#N)cc1; 109.2
- C-H: CC(=O)C=C(O)c1[c]cc(C#N)cc1 + [H]; 112.5
- C-O: CC(=O)C=[C]c1ccc(C#N)cc1 + [OH]; 112.5
- C-H: CC(=O)C=C(O)c1c[c]c(C#N)cc1 + [H]; 114.6
- C-H: CC(=O)[C]=C(O)c1ccc(C#N)cc1 + [H]; 115.2
- C-C: CC(=O)C=C(O)c1cc[c]cc1 + [C]#N; 133.2

### CC(=O)C=C(O)c1ccc(C(F)(F)F)cc1

- C-C: [CH3] + O=[C]C=C(O)c1ccc(C(F)(F)F)cc1; 89.6
- C-H: [CH2]C(=O)C=C(O)c1ccc(C(F)(F)F)cc1 + [H]; 95.9
- O-H: CC(=O)C=C([O])c1ccc(C(F)(F)F)cc1 + [H]; 95.9
- C-C: C[C]=O + [CH]=C(O)c1ccc(C(F)(F)F)cc1; 109.4
- C-C: CC(=O)C=C(O)c1cc[c]cc1 + F[C](F)F; 110.1
- C-H: CC(=O)C=C(O)c1[c]cc(C(F)(F)F)cc1 + [H]; 112.5
- C-O: CC(=O)C=[C]c1ccc(C(F)(F)F)cc1 + [OH]; 113.3
- C-H: CC(=O)C=C(O)c1c[c]c(C(F)(F)F)cc1 + [H]; 114.3
- C-H: CC(=O)[C]=C(O)c1ccc(C(F)(F)F)cc1 + [H]; 115.2
- C-F: CC(=O)C=C(O)c1ccc([C](F)F)cc1 + [F]; 116.8

### CC(=O)C=C(O)c1ccc(C)cc1

- C-H: [CH2]c1ccc(C(O)=CC(C)=O)cc1 + [H]; 88.3
- C-C: [CH3] + Cc1ccc(C(O)=C[C]=O)cc1; 88.9
- O-H: CC(=O)C=C([O])c1ccc(C)cc1 + [H]; 95.1
- C-H: [CH2]C(=O)C=C(O)c1ccc(C)cc1 + [H]; 95.6
- C-C: CC(=O)C=C(O)c1cc[c]cc1 + [CH3]; 103.6
- C-C: C[C]=O + [CH]=C(O)c1ccc(C)cc1; 110.0
- C-H: CC(=O)C=C(O)c1[c]cc(C)cc1 + [H]; 111.7
- C-H: CC(=O)C=C(O)c1c[c]c(C)cc1 + [H]; 112.5
- C-O: CC(=O)C=[C]c1ccc(C)cc1 + [OH]; 113.3
- C-H: CC(=O)[C]=C(O)c1ccc(C)cc1 + [H]; 115.1

### CC(=O)C=C(O)c1ccc(F)cc1

- C-C: [CH3] + O=[C]C=C(O)c1ccc(F)cc1; 89.3
- O-H: CC(=O)C=C([O])c1ccc(F)cc1 + [H]; 95.4
- C-H: [CH2]C(=O)C=C(O)c1ccc(F)cc1 + [H]; 95.8
- C-C: C[C]=O + [CH]=C(O)c1ccc(F)cc1; 109.9
- C-H: CC(=O)C=C(O)c1[c]cc(F)cc1 + [H]; 112.1
- C-O: CC(=O)C=[C]c1ccc(F)cc1 + [OH]; 114.1
- C-H: CC(=O)[C]=C(O)c1ccc(F)cc1 + [H]; 115.2
- C-H: CC(=O)C=C(O)c1c[c]c(F)cc1 + [H]; 115.5
- C-F: CC(=O)C=C(O)c1cc[c]cc1 + [F]; 126.7

### CC(=O)C=C(O)c1ccc(N)cc1

- C-C: [CH3] + Nc1ccc(C(O)=C[C]=O)cc1; 88.8
- N-H: CC(=O)C=C(O)c1ccc([NH])cc1 + [H]; 91.0
- O-H: CC(=O)C=C([O])c1ccc(N)cc1 + [H]; 94.7
- C-H: [CH2]C(=O)C=C(O)c1ccc(N)cc1 + [H]; 95.6
- C-N: CC(=O)C=C(O)c1cc[c]cc1 + [NH2]; 105.6
- C-C: C[C]=O + [CH]=C(O)c1ccc(N)cc1; 110.8
- C-H: CC(=O)C=C(O)c1[c]cc(N)cc1 + [H]; 111.8
- C-H: CC(=O)C=C(O)c1c[c]c(N)cc1 + [H]; 113.4
- C-O: CC(=O)C=[C]c1ccc(N)cc1 + [OH]; 113.7
- C-H: CC(=O)[C]=C(O)c1ccc(N)cc1 + [H]; 115.3

### CC(=O)C=C(O)c1ccc([N+](=O)[O-])cc1

- C-N: CC(=O)C=C(O)c1cc[c]cc1 + O=[N+][O-]; 72.9
- C-C: [CH3] + O=[C]C=C(O)c1ccc([N+](=O)[O-])cc1; 89.9
- C-H: [CH2]C(=O)C=C(O)c1ccc([N+](=O)[O-])cc1 + [H]; 95.9
- O-H: CC(=O)C=C([O])c1ccc([N+](=O)[O-])cc1 + [H]; 96.3
- C-C: C[C]=O + [CH]=C(O)c1ccc([N+](=O)[O-])cc1; 109.1
- C-O: CC(=O)C=[C]c1ccc([N+](=O)[O-])cc1 + [OH]; 112.4
- C-H: CC(=O)C=C(O)c1[c]cc([N+](=O)[O-])cc1 + [H]; 112.6
- C-H: CC(=O)[C]=C(O)c1ccc([N+](=O)[O-])cc1 + [H]; 115.2
- C-H: CC(=O)C=C(O)c1c[c]c([N+](=O)[O-])cc1 + [H]; 115.7

### CC(=O)C=C(O)c1ccco1

- C-C: [CH3] + O=[C]C=C(O)c1ccco1; 89.3
- O-H: CC(=O)C=C([O])c1ccco1 + [H]; 95.2
- C-H: [CH2]C(=O)C=C(O)c1ccco1 + [H]; 95.9
- C-C: C[C]=O + [CH]=C(O)c1ccco1; 110.6
- C-O: CC(=O)C=[C]c1ccco1 + [OH]; 114.0
- C-H: CC(=O)[C]=C(O)c1ccco1 + [H]; 117.2
- C-H: CC(=O)C=C(O)c1cc[c]o1 + [H]; 120.0
- C-H: CC(=O)C=C(O)c1c[c]co1 + [H]; 120.2
- C-H: CC(=O)C=C(O)c1[c]cco1 + [H]; 121.2

### CC(=O)CC(=O)C=C(O)Cl

- C-C: C[C]=O + [CH2]C(=O)C=C(O)Cl; 75.9
- C-C: [CH2]C(C)=O + O=[C]C=C(O)Cl; 82.7
- C-C: [CH3] + O=[C]CC(=O)C=C(O)Cl; 85.8
- O-H: CC(=O)CC(=O)C=C([O])Cl + [H]; 90.2
- C-H: CC(=O)[CH]C(=O)C=C(O)Cl + [H]; 91.3
- C-H: [CH2]C(=O)CC(=O)C=C(O)Cl + [H]; 96.1
- C-C: CC(=O)C[C]=O + [CH]=C(O)Cl; 110.5
- C-H: CC(=O)CC(=O)[C]=C(O)Cl + [H]; 118.9
- C-O: CC(=O)CC(=O)C=[C]Cl + [OH]; 119.5